**Calculated proton affinities (gas phase, 298.15 K, from a machine-learned potential, ±0.4 kcal/mol)**

C#CCC(=N)CCC:

| ion formed | atom | proton affinity (kcal/mol) |
| --- | --- | --- |
| C#CCC(=[NH2+])CCC | N | 227.9 |

C#CCC(=N)O:

| ion formed | atom | proton affinity (kcal/mol) |
| --- | --- | --- |
| C#CCC(=[NH2+])O | N | 218.2 |
| C#CCC(=N)[OH2+] | O | 174.2 |

C#CCC(=N)S:

| ion formed | atom | proton affinity (kcal/mol) |
| --- | --- | --- |
| C#CCC(=[NH2+])S | N | 219.9 |
| C#CCC(=N)[SH2+] | S | 180.7 |